**Computed conformers of C[S@@](=O)[C@@H]1C[C@@H]1S (isolated molecules, atoms numbered as in the SMILES, hydrogens last, ±0.4 kJ/mol)**

conformer  shape                                 energy above the lowest (kJ/mol)
1          C1-S2-C4-C5 -92°; C5-C6-S7-H15 -36°   0.00
2          C1-S2-C4-C5 155°; C5-C6-S7-H15 -155°  4.77
3          C1-S2-C4-C5 154°; C5-C6-S7-H15 76°    4.86
4          C1-S2-C4-C5 7°; C5-C6-S7-H15 -117°    10.50
5          C1-S2-C4-C5 3°; C5-C6-S7-H15 74°      18.58